# Computed conformers (gas phase, atoms numbered as in the SMILES, hydrogens last, ±0.4 kJ/mol)

## O/N=C/c1ccccc1OC[C@@H]1CS[C@@H]2CCCO[C@@H]12

conformer  shape                                                                                                                                              ΔE (kJ/mol)
1          H21-O1-N2-C3 180°; N2-C3-C4-C5 0°; C8-C9-O10-C11 -73°; C9-O10-C11-C12 176°; O10-C11-C12-C13 -61°; S14 on C15 equatorial; C12 on C20 equatorial     0.0
2          H21-O1-N2-C3 -179°; N2-C3-C4-C5 21°; C8-C9-O10-C11 -121°; C9-O10-C11-C12 101°; O10-C11-C12-C13 56°; S14 on C15 equatorial; C12 on C20 equatorial   2.0
3          H21-O1-N2-C3 -179°; N2-C3-C4-C5 20°; C8-C9-O10-C11 -121°; C9-O10-C11-C12 104°; O10-C11-C12-C13 57°; S14 on C15 equatorial; C12 on C20 equatorial   2.1
4          H21-O1-N2-C3 -179°; N2-C3-C4-C5 23°; C8-C9-O10-C11 -119°; C9-O10-C11-C12 75°; O10-C11-C12-C13 50°; S14 on C15 equatorial; C12 on C20 equatorial    2.9
5          H21-O1-N2-C3 -180°; N2-C3-C4-C5 -7°; C8-C9-O10-C11 81°; C9-O10-C11-C12 -170°; O10-C11-C12-C13 -164°; S14 on C15 equatorial; C12 on C20 equatorial  10.4

## O/N=C/c1ccccc1OC[C@@H]1CS[C@@H]2CCCO[C@H]12

conformer  shape                                                                                                                                       ΔE (kJ/mol)
1          H21-O1-N2-C3 -180°; N2-C3-C4-C5 -5°; C8-C9-O10-C11 29°; C9-O10-C11-C12 65°; O10-C11-C12-C13 177°; S14 on C15 axial; C12 on C20 equatorial   0.0
2          H21-O1-N2-C3 180°; N2-C3-C4-C5 -3°; C8-C9-O10-C11 -19°; C9-O10-C11-C12 -69°; O10-C11-C12-C13 -54°; S14 on C15 axial; C12 on C20 equatorial  2.1
3          H21-O1-N2-C3 -178°; N2-C3-C4-C5 6°; C8-C9-O10-C11 30°; C9-O10-C11-C12 161°; O10-C11-C12-C13 51°; S14 on C15 axial; C12 on C20 equatorial    7.2
4          H21-O1-N2-C3 -179°; N2-C3-C4-C5 4°; C8-C9-O10-C11 -67°; C9-O10-C11-C12 176°; O10-C11-C12-C13 -63°; S14 on C15 axial; C12 on C20 equatorial  7.2
5          H21-O1-N2-C3 -179°; N2-C3-C4-C5 1°; C8-C9-O10-C11 32°; C9-O10-C11-C12 157°; O10-C11-C12-C13 51°; S14 on C15 axial; C12 on C20 equatorial    7.3

## O/N=C/c1ccccc1OC[C@@H]1CS[C@H]2CCCO[C@H]12

conformer  shape                                                                                                                                             ΔE (kJ/mol)
1          H21-O1-N2-C3 180°; N2-C3-C4-C5 -13°; C8-C9-O10-C11 2°; C9-O10-C11-C12 178°; O10-C11-C12-C13 49°; S14 on C15 equatorial; C12 on C20 equatorial     0.0
2          H21-O1-N2-C3 179°; N2-C3-C4-C5 176°; C8-C9-O10-C11 -14°; C9-O10-C11-C12 -174°; O10-C11-C12-C13 51°; S14 on C15 equatorial; C12 on C20 equatorial  0.3
3          H21-O1-N2-C3 180°; N2-C3-C4-C5 -4°; C8-C9-O10-C11 3°; C9-O10-C11-C12 178°; O10-C11-C12-C13 -68°; S14 on C15 equatorial; C12 on C20 equatorial     0.6
4          H21-O1-N2-C3 180°; N2-C3-C4-C5 -1°; C8-C9-O10-C11 -4°; C9-O10-C11-C12 -77°; O10-C11-C12-C13 -75°; S14 on C15 equatorial; C12 on C20 equatorial    2.3
5          H21-O1-N2-C3 -180°; N2-C3-C4-C5 3°; C8-C9-O10-C11 -70°; C9-O10-C11-C12 178°; O10-C11-C12-C13 -68°; S14 on C15 equatorial; C12 on C20 equatorial   9.9

## COc1ccc([C@@H]2COC(=O)C2)cc1

conformer  shape                                 ΔE (kJ/mol)
1          C1-O2-C3-C4 179°; C5-C6-C7-C8 60°     0.0
2          C1-O2-C3-C4 -180°; C5-C6-C7-C8 -143°  1.8
3          C1-O2-C3-C4 179°; C5-C6-C7-C8 38°     2.3
4          C1-O2-C3-C4 0°; C5-C6-C7-C8 -122°     2.5
5          C1-O2-C3-C4 -179°; C5-C6-C7-C8 -51°   3.4